A molecule relaxed and distorted, calculated positions (Å). Atoms in the order of the SMILES, hydrogens last

C=C/C=C/C=C/C(C)(C)C

0.34 eV higher:
C1: at (-4.70, 2.35, -0.87)
C2: at (-4.00, 1.34, -0.45)
C3: at (-2.55, 1.34, -0.47)
C4: at (-1.82, 0.31, -0.06)
C5: at (-0.35, 0.27, -0.12)
C6: at (0.41, -0.73, 0.32)
C7: at (1.90, -0.83, 0.29)
C8: at (2.26, -2.09, -0.52)
C9: at (2.60, 0.36, -0.26)
C10: at (2.37, -1.07, 1.71)
H11: at (-5.83, 2.30, -0.82)
H12: at (-4.30, 3.23, -1.34)
H13: at (-4.46, 0.44, 0.01)
H14: at (-2.08, 2.18, -0.96)
H15: at (-2.30, -0.60, 0.35)
H16: at (0.12, 1.14, -0.57)
H17: at (-0.11, -1.60, 0.74)
H18: at (3.37, -2.24, -0.51)
H19: at (2.02, -1.93, -1.55)
H20: at (1.80, -3.01, -0.10)
H21: at (3.65, 0.24, -0.25)
H22: at (2.25, 0.50, -1.29)
H23: at (2.33, 1.30, 0.31)
H24: at (3.46, -1.17, 1.79)
H25: at (2.09, -0.23, 2.40)
H26: at (1.91, -1.92, 2.19)

Relaxed:
C1: at (-4.76, 2.35, -0.88)
C2: at (-3.99, 1.34, -0.44)
C3: at (-2.55, 1.33, -0.50)
C4: at (-1.79, 0.30, -0.06)
C5: at (-0.34, 0.29, -0.12)
C6: at (0.40, -0.74, 0.32)
C7: at (1.90, -0.86, 0.31)
C8: at (2.28, -2.09, -0.51)
C9: at (2.57, 0.38, -0.28)
C10: at (2.38, -1.05, 1.75)
H11: at (-5.83, 2.31, -0.81)
H12: at (-4.31, 3.24, -1.31)
H13: at (-4.47, 0.46, -0.01)
H14: at (-2.06, 2.20, -0.93)
H15: at (-2.28, -0.57, 0.36)
H16: at (0.14, 1.16, -0.54)
H17: at (-0.13, -1.60, 0.74)
H18: at (3.36, -2.24, -0.49)
H19: at (1.97, -1.98, -1.55)
H20: at (1.81, -2.99, -0.11)
H21: at (3.65, 0.25, -0.27)
H22: at (2.26, 0.54, -1.31)
H23: at (2.33, 1.27, 0.30)
H24: at (3.46, -1.18, 1.78)
H25: at (2.12, -0.19, 2.37)
H26: at (1.92, -1.94, 2.20)